Calculated positions (Å), relaxed molecules. Atoms in the order of the SMILES, hydrogens last

32
C14H15NO2
C 2.60 -0.72 1.50
C 1.99 -1.41 0.53
C 2.68 -2.51 -0.23
C 0.57 -1.09 0.15
C -0.33 -2.32 0.11
O -0.37 -3.24 0.89
N -1.16 -2.18 -0.99
C -0.87 -1.09 -1.79
O -1.49 -0.77 -2.77
C 0.39 -0.45 -1.23
C 0.34 1.09 -1.26
C -0.68 1.68 -0.32
C -0.28 2.17 0.93
C -1.21 2.68 1.82
C -2.56 2.71 1.48
C -2.96 2.23 0.24
C -2.03 1.72 -0.65
H 3.63 -0.92 1.77
H 2.08 0.05 2.05
H 2.66 -2.33 -1.30
H 3.72 -2.60 0.09
H 2.17 -3.46 -0.05
H 0.14 -0.44 0.91
H -1.91 -2.82 -1.19
H 1.19 -0.77 -1.90
H 1.33 1.46 -1.01
H 0.12 1.39 -2.29
H 0.77 2.15 1.19
H -0.88 3.06 2.78
H -3.28 3.11 2.18
H -4.01 2.26 -0.03
H -2.35 1.35 -1.62

Bonds of each atom but hydrogen, with their lengths:
C1: C2 1.34, H18 1.08, H19 1.08
C2: C1 1.34, C3 1.50, C4 1.50
C3: C2 1.50, H20 1.09, H21 1.09, H22 1.09
C4: C2 1.50, C5 1.52, C10 1.53, H23 1.09
C5: C4 1.52, O6 1.21, N7 1.39
O6: C5 1.21
N7: C5 1.39, C8 1.38, H24 1.01
C8: N7 1.38, O9 1.20, C10 1.52
O9: C8 1.20
C10: C4 1.53, C8 1.52, C11 1.54, H25 1.09
C11: C10 1.54, C12 1.51, H26 1.09, H27 1.10
C12: C11 1.51, C13 1.40, C17 1.39
C13: C12 1.40, C14 1.38, H28 1.08
C14: C13 1.38, C15 1.39, H29 1.08
C15: C14 1.39, C16 1.39, H30 1.08
C16: C15 1.39, C17 1.38, H31 1.08
C17: C12 1.39, C16 1.38, H32 1.09

Double bonds: C1=C2, C5=O6, C8=O9
Aromatic bonds: C12:C13, C12:C17, C13:C14, C14:C15, C15:C16, C16:C17

SMILES: C=C(C)[C@@H]1C(=O)NC(=O)[C@H]1Cc1ccccc1

27
C11H13ClO2
C 3.01 0.08 -2.45
C 1.73 -0.19 -1.71
C 1.65 -1.17 -0.72
C 0.45 -1.42 -0.05
C -0.69 -0.70 -0.36
C -1.98 -0.89 0.42
O -2.01 -2.08 1.17
C -2.24 0.34 1.32
C -1.07 0.48 2.27
O -0.85 -0.36 3.11
C -0.10 1.62 2.08
Cl -0.95 3.19 2.06
C -0.63 0.27 -1.36
C 0.57 0.52 -2.02
H 3.26 1.14 -2.42
H 2.92 -0.21 -3.49
H 3.83 -0.48 -2.01
H 2.53 -1.74 -0.47
H 0.41 -2.19 0.71
H -2.81 -0.96 -0.29
H -1.62 -1.90 2.03
H -2.36 1.23 0.71
H -3.15 0.17 1.89
H 0.40 1.51 1.12
H 0.61 1.63 2.89
H -1.51 0.84 -1.62
H 0.60 1.29 -2.79

Bonds of each atom but hydrogen, with their lengths:
C1: C2 1.50, H15 1.09, H16 1.08, H17 1.09
C2: C1 1.50, C3 1.40, C14 1.39
C3: C2 1.40, C4 1.40, H18 1.08
C4: C3 1.40, C5 1.38, H19 1.08
C5: C4 1.38, C6 1.52, C13 1.39
C6: C5 1.52, O7 1.41, C8 1.55, H20 1.09
O7: C6 1.41, H21 0.96
C8: C6 1.55, C9 1.51, H22 1.09, H23 1.09
C9: C8 1.51, O10 1.21, C11 1.51
O10: C9 1.21
C11: C9 1.51, Cl12 1.79, H24 1.09, H25 1.08
Cl12: C11 1.79
C13: C5 1.39, C14 1.39, H26 1.08
C14: C2 1.39, C13 1.39, H27 1.09

Double bond: C9=O10
Aromatic bonds: C2:C3, C2:C14, C3:C4, C4:C5, C5:C13, C13:C14

SMILES: Cc1ccc([C@@H](O)CC(=O)CCl)cc1

29
C14H12ClNSi
N 3.02 0.87 -4.52
C 2.12 0.90 -3.78
C 1.02 0.93 -2.87
C -0.20 0.34 -3.22
C -1.26 0.37 -2.33
C -1.13 0.99 -1.08
C -2.26 0.95 -0.09
Si -2.22 -0.68 0.87
C -0.55 -0.93 1.64
C -0.32 -0.63 2.98
C 0.95 -0.76 3.55
C 2.00 -1.20 2.75
Cl 3.57 -1.36 3.44
C 1.81 -1.51 1.41
C 0.53 -1.38 0.87
C 0.09 1.58 -0.75
C 1.16 1.56 -1.63
H -0.30 -0.14 -4.18
H -2.19 -0.09 -2.60
H -3.22 1.04 -0.59
H -2.18 1.77 0.62
H -2.51 -1.77 -0.09
H -3.25 -0.65 1.93
H -1.13 -0.30 3.61
H 1.12 -0.53 4.59
H 2.64 -1.85 0.81
H 0.39 -1.62 -0.18
H 0.20 2.06 0.22
H 2.10 2.02 -1.36

Bonds of each atom but hydrogen, with their lengths:
N1: C2 1.17
C2: N1 1.17, C3 1.43
C3: C2 1.43, C4 1.40, C17 1.40
C4: C3 1.40, C5 1.38, H18 1.08
C5: C4 1.38, C6 1.40, H19 1.07
C6: C5 1.40, C7 1.50, C16 1.39
C7: C6 1.50, Si8 1.89, H20 1.09, H21 1.09
Si8: C7 1.89, C9 1.86, H22 1.48, H23 1.48
C9: Si8 1.86, C10 1.39, C15 1.40
C10: C9 1.39, C11 1.40, H24 1.08
C11: C10 1.40, C12 1.39, H25 1.08
C12: C11 1.39, Cl13 1.72, C14 1.39
Cl13: C12 1.72
C14: C12 1.39, C15 1.40, H26 1.08
C15: C9 1.40, C14 1.40, H27 1.09
C16: C6 1.39, C17 1.39, H28 1.09
C17: C3 1.40, C16 1.39, H29 1.08

Triple bond: N1#C2
Aromatic bonds: C3:C4, C3:C17, C4:C5, C5:C6, C6:C16, C9:C10, C9:C15, C10:C11, C11:C12, C12:C14, C14:C15, C16:C17

SMILES: N#Cc1ccc(C[SiH2]c2ccc(Cl)cc2)cc1